Computed reaction thermochemistry (isolated molecules, 298.15 K, ±3 kJ/mol):

reaction: type | heat of reaction (kJ/mol) | ΔG (kJ/mol)
- C#CCOc1ncon1 + chlorine (ClCl) → C#CC(Cl)Oc1ncon1 + hydrogen chloride (Cl): chlorination of a saturated carbon | -107 | -105
- C#CCOc1ncon1 + chlorine (ClCl) → C#CCOc1noc(Cl)n1 + hydrogen chloride (Cl): chlorination of the aromatic ring | -106 | -104
- C#CCOc1ncon1 + methane (C) → acetylene (C#C) + CCOc1ncon1: exchange of groups with methane | 5 | 5
- C#CCOc1ncon1 + hydrogen ([H][H]) → C=CCOc1ncon1: hydrogenation of the C#C bond to C=C | -183 | -145
- C#CCOc1ncon1 + nitric acid (O[N+](=O)[O-]) → C#CCOc1noc([N+](=O)[O-])n1 + water (O): nitration of the aromatic ring with nitric acid | -63 | -57
- C#CCOc1ncon1 + methane (C) → propyne (C#CC) + COc1ncon1: exchange of groups with methane | -2 | -6
- C#CCn1cccn1 + nitric acid (O[N+](=O)[O-]) → C#CCn1cc([N+](=O)[O-])cn1 + water (O): nitration of the aromatic ring with nitric acid | -120 | -114
- C#CCn1cccn1 + hydrogen ([H][H]) → C=CCn1cccn1: hydrogenation of the C#C bond to C=C | -183 | -145
- C#CCn1cccn1 + chlorine (ClCl) → C#CCn1nccc1Cl + hydrogen chloride (Cl): chlorination of the aromatic ring | -111 | -108
- C#CCn1cccn1 + chlorine (ClCl) → C#CCn1ccc(Cl)n1 + hydrogen chloride (Cl): chlorination of the aromatic ring | -115 | -113
- C#CCn1cccn1 + nitric acid (O[N+](=O)[O-]) → C#CCn1nccc1[N+](=O)[O-] + water (O): nitration of the aromatic ring with nitric acid | -104 | -96
- C#CCn1cccn1 + methane (C) → acetylene (C#C) + CCn1cccn1: exchange of groups with methane | 9 | 9
- C#CCn1cccn1 + methane (C) → propyne (C#CC) + Cn1cccn1: exchange of groups with methane | -3 | -10
- C#CCn1cccn1 + chlorine (ClCl) → C#CC(Cl)n1cccn1 + hydrogen chloride (Cl): chlorination of a saturated carbon | -111 | -108
- C#CCn1ccnc1 + nitric acid (O[N+](=O)[O-]) → C#CCn1cncc1[N+](=O)[O-] + water (O): nitration of the aromatic ring with nitric acid | -112 | -105
- C#CCn1ccnc1 + chlorine (ClCl) → C#CCn1ccnc1Cl + hydrogen chloride (Cl): chlorination of the aromatic ring | -116 | -113
- C#CCn1ccnc1 + methane (C) → acetylene (C#C) + CCn1ccnc1: exchange of groups with methane | 11 | 11
- C#CCn1ccnc1 + hydrogen ([H][H]) → C=CCn1ccnc1: hydrogenation of the C#C bond to C=C | -184 | -146
- C#CCn1ccnc1 + chlorine (ClCl) → C#CCn1cncc1Cl + hydrogen chloride (Cl): chlorination of the aromatic ring | -110 | -108
- C#CCn1ccnc1 + chlorine (ClCl) → C#CC(Cl)n1ccnc1 + hydrogen chloride (Cl): chlorination of a saturated carbon | -108 | -106
- C#CCn1ccnc1 + nitric acid (O[N+](=O)[O-]) → C#CCn1cnc([N+](=O)[O-])c1 + water (O): nitration of the aromatic ring with nitric acid | -118 | -113
- C#CN(C#N)C1CCC1 + water (O) → C#CN(C(N)=O)C1CCC1: addition of water to the C≡N bond | -154 | -105
- C#CN(C#N)C1CCC1 + hydrogen ([H][H]) → C#CN(C#N)CCCC: opening of the four-membered ring with hydrogen | -135 | -106
- C#CN(C#N)C1CCC1 + chlorine (ClCl) → C#CN(C#N)C1CCC1Cl + hydrogen chloride (Cl): chlorination of a saturated carbon | -128 | -125
- C#CN(C#N)C1CCC1 + hydrogen ([H][H]) → C#CN(C#N)C(C)CC: opening of the four-membered ring with hydrogen | -151 | -120
- C#CN(C#N)C1CCC1 + hydrogen ([H][H]) → C=CN(C#N)C1CCC1: hydrogenation of the C#C bond to C=C | -214 | -175
- C#CN(C#N)C1CCC1 + chlorine (ClCl) → C#CN(C#N)C1(Cl)CCC1 + hydrogen chloride (Cl): chlorination of a saturated carbon | -128 | -124
- C#CN1CCCCCC1 + chlorine (ClCl) → C#CN1CCCCC(Cl)C1 + hydrogen chloride (Cl): chlorination of a saturated carbon | -133 | -131
- C#CN1CCCCCC1 + chlorine (ClCl) → C#CN1CCCC(Cl)CC1 + hydrogen chloride (Cl): chlorination of a saturated carbon | -134 | -131
- C#CN1CCCCCC1 + hydrogen ([H][H]) → C=CN1CCCCCC1: hydrogenation of the C#C bond to C=C | -197 | -158
- C#CN1CCCSC1 + hydrogen peroxide (OO) → C#CN1CCCS(=O)C1 + water (O): oxidation of the sulfur atom with hydrogen peroxide | -215 | -210
- C#CN1CCCSC1 + chlorine (ClCl) → C#CN1CSCCC1Cl + hydrogen chloride (Cl): chlorination of a saturated carbon | -139 | -136
- C#CN1CCCSC1 + hydrogen ([H][H]) → C=CN1CCCSC1: hydrogenation of the C#C bond to C=C | -202 | -162
- C#CN1CCCSC1 + chlorine (ClCl) → C#CN1CSCC(Cl)C1 + hydrogen chloride (Cl): chlorination of a saturated carbon | -129 | -127
- C#CNc1cccnc1 + hydrogen ([H][H]) → C=CNc1cccnc1: hydrogenation of the C#C bond to C=C | -193 | -156
- C#CNc1cccnc1 + nitric acid (O[N+](=O)[O-]) → C#CNc1cnccc1[N+](=O)[O-] + water (O): nitration of the aromatic ring with nitric acid | -121 | -112
- C#CNc1cccnc1 + chlorine (ClCl) → C#CNc1cncc(Cl)c1 + hydrogen chloride (Cl): chlorination of the aromatic ring | -119 | -117
- C#CNc1cccnc1 + nitric acid (O[N+](=O)[O-]) → C#CNc1ccc([N+](=O)[O-])nc1 + water (O): nitration of the aromatic ring with nitric acid | -123 | -117
- C#CNc1cccnc1 + chlorine (ClCl) → C#CNc1cnccc1Cl + hydrogen chloride (Cl): chlorination of the aromatic ring | -123 | -120